Conformers (computed, isolated molecules, atoms numbered as in the SMILES, hydrogens last, from a machine-learned potential, ±0.1 kcal/mol):

C=C/C=C(\CC=C)C(=O)CC#N:

conformer: shape | relative energy (kcal/mol)
1: C1-C2-C3-C4 -177°; C3-C4-C5-C6 -94°; C4-C5-C6-C7 119°; C3-C4-C8-O9 173°; C4-C8-C10-C11 -62° | 0.00
2: C1-C2-C3-C4 179°; C3-C4-C5-C6 -92°; C4-C5-C6-C7 121°; C3-C4-C8-O9 179°; C4-C8-C10-C11 67° | 0.13
3: C1-C2-C3-C4 180°; C3-C4-C5-C6 101°; C4-C5-C6-C7 -8°; C3-C4-C8-O9 -9°; C4-C8-C10-C11 -68° | 0.84
4: C1-C2-C3-C4 -179°; C3-C4-C5-C6 -95°; C4-C5-C6-C7 118°; C3-C4-C8-O9 176°; C4-C8-C10-C11 -178° | 0.88

CSC[C@H](C=O)[C@H]1CO1:

1: C1-S2-C3-C4 92°; S2-C3-C4-C5 64°; C3-C4-C5-O6 -142°; C3-C4-C7-C8 -132° | 0.00
2: C1-S2-C3-C4 -77°; S2-C3-C4-C5 -71°; C3-C4-C5-O6 -130°; C3-C4-C7-C8 -140° | 0.13
3: C1-S2-C3-C4 75°; S2-C3-C4-C5 -173°; C3-C4-C5-O6 -12°; C3-C4-C7-C8 86° | 0.60
4: C1-S2-C3-C4 -178°; S2-C3-C4-C5 60°; C3-C4-C5-O6 -138°; C3-C4-C7-C8 -138° | 0.61
5: C1-S2-C3-C4 180°; S2-C3-C4-C5 -174°; C3-C4-C5-O6 -12°; C3-C4-C7-C8 81° | 0.68

CSC[C@H](C=O)[C@@H]1CO1:

1: C1-S2-C3-C4 175°; S2-C3-C4-C5 -175°; C3-C4-C5-O6 4°; C3-C4-C7-C8 -100° | 0.00
2: C1-S2-C3-C4 73°; S2-C3-C4-C5 -172°; C3-C4-C5-O6 3°; C3-C4-C7-C8 -99° | 0.29
3: C1-S2-C3-C4 -66°; S2-C3-C4-C5 -56°; C3-C4-C5-O6 153°; C3-C4-C7-C8 153° | 0.41
4: C1-S2-C3-C4 -91°; S2-C3-C4-C5 -171°; C3-C4-C5-O6 2°; C3-C4-C7-C8 -99° | 0.79
5: C1-S2-C3-C4 82°; S2-C3-C4-C5 -85°; C3-C4-C5-O6 -11°; C3-C4-C7-C8 -97° | 1.40

CC#CCC(=O)[C@H](O)C#N:

1: C3-C4-C5-O6 -147°; C4-C5-C7-O8 178°; C5-C7-O8-H17 -5°; hydrogen bond O8-H···O6 1.99 Å | 0.00
2: C3-C4-C5-O6 -145°; C4-C5-C7-O8 179°; C5-C7-O8-H17 -5°; hydrogen bond O8-H···O6 1.99 Å | 0.01
3: C3-C4-C5-O6 -140°; C4-C5-C7-O8 179°; C5-C7-O8-H17 -5°; hydrogen bond O8-H···O6 1.99 Å | 0.03
4: C3-C4-C5-O6 -9°; C4-C5-C7-O8 177°; C5-C7-O8-H17 0°; hydrogen bond O8-H···O6 1.98 Å | 1.54
5: C3-C4-C5-O6 -138°; C4-C5-C7-O8 32°; C5-C7-O8-H17 -70° | 1.85

CO[C@H]1CC[C@H]2CCCN[C@H]2C1:

conformer: shape; relative energy (kcal/mol)
1: C1-O2-C3-C4 173°; 0.00
2: C1-O2-C3-C4 80°; 0.07
3: C1-O2-C3-C4 67°; 1.72
4: C1-O2-C3-C4 162°; 2.05
5: C1-O2-C3-C4 167°; 2.33

CO[C@H]1CC[C@@H]2CCCN[C@H]2C1:

conformer: shape | relative energy (kcal/mol)
1: C1-O2-C3-C4 165°; O2 on C3 equatorial; C7 on C6 equatorial; N10 on C11 equatorial; C5 on C6 equatorial; C12 on C11 equatorial | 0.00
2: C1-O2-C3-C4 76°; O2 on C3 equatorial; C7 on C6 equatorial; N10 on C11 equatorial; C5 on C6 equatorial; C12 on C11 equatorial | 0.21
3: C1-O2-C3-C4 -71°; O2 on C3 equatorial; C7 on C6 equatorial; N10 on C11 equatorial; C5 on C6 equatorial; C12 on C11 equatorial | 2.21
4: C1-O2-C3-C4 67° | 5.38
5: C1-O2-C3-C4 164° | 6.52